Torsional energies of C/C=C/C[SiH3], computed (gas phase, the rest relaxed at each angle, atoms numbered as in the SMILES, hydrogens last, machine-learned potential, ±0.1 kcal/mol)

| C2-C3-C4-Si5 angle (degrees) | relative energy (kcal/mol) |
| --- | --- |
| -120 | 0.1 |
| -60 | 1.4 |
| 0 | 1.2 |
| 60 | 1.4 |
| 120 | 0.1 |
| 180 | 3.1 |